**Calculated isomers (gas phase, 298.15 K)**

C7H10OS (±0.008 eV)

| isomer | enthalpy above the lowest of these (eV) |
| --- | --- |
| S[C@@H]1CCC=C1[C@H]1CO1 | 0.015 |
| S[C@@H]1CCC=C1[C@@H]1CO1 | 0.000 |

C17H28N2O4 (±0.04 eV)

| isomer | enthalpy above the lowest of these (eV) |
| --- | --- |
| CCO[C@@]12OCC[C@@H]1[C@@H]1[C@@H](NCC[C@@H]1O)[C@H]2C(=O)NC1CCC1 | 0.741 |
| CCO/C(=N/[C@@H]1CN[C@@H](C(C)=O)C1)[C@@H]1CCCC[C@@H](C(=O)O)C1 | 0.000 |

C15H17Cl2N3O2S (±0.014 eV)

| isomer | enthalpy above the lowest of these (eV) |
| --- | --- |
| C[C@@](CCl)(CC#N)[C@@H]1CSc2c(ccnc2NO)[C@@H]1C(=O)CCl | 0.155 |
| C[C@@](CCl)(CC#N)[C@H]1CSc2c(ccnc2NO)[C@H]1C(=O)CCl | 0.127 |
| C[C@@](CCl)(CC#N)[C@H]1CSc2c(ccnc2NO)[C@@H]1C(=O)CCl | 0.004 |
| C[C@@](CCl)(CC#N)[C@@H]1CSc2c(ccnc2NO)[C@H]1C(=O)CCl | 0.000 |

C10H13N5O2 (±0.03 eV)

| isomer | enthalpy above the lowest of these (eV) |
| --- | --- |
| C#C[C@@H](CN)N(C)c1nncnc1C(=O)OC | 2.259 |
| CCO[C@@H](OCc1cc[nH]n1)c1cnncn1 | 1.304 |
| O=C(N[C@@H]1N[C@@H]2NCC[C@@H]2O1)c1ccnnc1 | 0.000 |

C13H20FN7O2 (±0.014 eV)

| isomer | enthalpy above the lowest of these (eV) |
| --- | --- |
| NNc1nccc(CC(=O)N2CC[C@@H]3NCO[C@H](F)[C@@H]3[C@@H]2N)n1 | 0.064 |
| NNc1nccc(CC(=O)N2CC[C@@H]3NCO[C@@H](F)[C@H]3[C@H]2N)n1 | 0.053 |
| NNc1nccc(CC(=O)N2CC[C@@H]3NCO[C@@H](F)[C@@H]3[C@@H]2N)n1 | 0.012 |
| NNc1nccc(CC(=O)N2CC[C@@H]3NCO[C@@H](F)[C@@H]3[C@H]2N)n1 | 0.000 |

C8H19NO2SSi (±0.02 eV)

| isomer | enthalpy above the lowest of these (eV) |
| --- | --- |
| CN(/C=C/S(C)(=O)=O)C[Si](C)(C)C | 0.606 |
| CO/C(C[Si](C)(C)C)=N/C[S@@](C)=O | 0.543 |
| C[Si](C)(CS(C)(=O)=O)[C@@H]1CCCN1 | 0.000 |

C8H8O3S (±0.01 eV)

| isomer | enthalpy above the lowest of these (eV) |
| --- | --- |
| O=C(O)CO/C=C/c1cccs1 | 0.039 |
| O=C(O)CO/C=C\c1cccs1 | 0.000 |

C10H9ClO3 (±0.01 eV)

| isomer | enthalpy above the lowest of these (eV) |
| --- | --- |
| O=C(O)/C=C\[C@@H](O)c1ccc(Cl)cc1 | 0.025 |
| O=C(O)/C=C/[C@@H](O)c1ccc(Cl)cc1 | 0.000 |